## Effects of one substituent, computed (isolated molecules)

### Length of the B-C bond

substituent,molecule,length of the B-C bond (Å)
benzyl,B(CCc1ccccc1)c1cccs1,1.570
4-methylphenyl,Cc1ccc(CBc2cccs2)cc1,1.572
phenyl,B(Cc1ccccc1)c1cccs1,1.572
4-fluorophenyl,Fc1ccc(CBc2cccs2)cc1,1.572
acetyl,CC(=O)CBc1cccs1,1.574

### Length of the C-C bond

substituent,molecule,length of the C-C bond (Å)
H,C=NC(C)=O,1.499
hydroxymethyl,C=NC(=O)CCO,1.504
isopropyl,C=NC(=O)CC(C)C,1.506
difluoromethyl,C=NC(=O)CC(F)F,1.508
fluoromethyl,C=NC(=O)CCF,1.510

### Length of the C=O bond

substituent,molecule,length of the C=O bond (Å)
chloro,O=C(Cl)Cc1ccncc1,1.184
mercapto,O=C(S)Cc1ccncc1,1.202
hydroxymethyl,O=C(CO)Cc1ccncc1,1.212
4-methylphenyl,Cc1ccc(C(=O)Cc2ccncc2)cc1,1.215
trimethylsilyl,C[Si](C)(C)C(=O)Cc1ccncc1,1.220